Conformers, calculated (gas phase, atoms numbered as in the SMILES, hydrogens last, from a machine-learned potential, ±0.004 eV)

C#CC[C@@H](CO)CCC(=O)O

conformer: shape | relative energy (eV)
1: C2-C3-C4-C5 -179°; C3-C4-C5-O6 -174°; C4-C5-O6-H18 -80°; C3-C4-C7-C8 -59°; C4-C7-C8-C9 -82°; hydrogen bond O6-H···O10 1.96 Å | 0.000
2: C2-C3-C4-C5 -71°; C3-C4-C5-O6 -60°; C4-C5-O6-H18 -69°; C3-C4-C7-C8 56°; C4-C7-C8-C9 66° | 0.063
3: C2-C3-C4-C5 173°; C3-C4-C5-O6 54°; C4-C5-O6-H18 170°; C3-C4-C7-C8 -66°; C4-C7-C8-C9 -83° | 0.088
4: C2-C3-C4-C5 53°; C3-C4-C5-O6 63°; C4-C5-O6-H18 -85°; C3-C4-C7-C8 176°; C4-C7-C8-C9 -171° | 0.098
5: C2-C3-C4-C5 174°; C3-C4-C5-O6 -59°; C4-C5-O6-H18 180°; C3-C4-C7-C8 175°; C4-C7-C8-C9 86° | 0.110

C#CC[C@@H](CO)CCc1ccccc1

1: C2-C3-C4-C5 -61°; C3-C4-C5-O6 80°; C4-C5-O6-H21 -57°; C3-C4-C7-C8 175°; C4-C7-C8-C9 -59° | 0.000
2: C2-C3-C4-C5 -69°; C3-C4-C5-O6 -60°; C4-C5-O6-H21 173°; C3-C4-C7-C8 59°; C4-C7-C8-C9 59° | 0.007
3: C2-C3-C4-C5 173°; C3-C4-C5-O6 66°; C4-C5-O6-H21 84°; C3-C4-C7-C8 177°; C4-C7-C8-C9 79° | 0.021
4: C2-C3-C4-C5 63°; C3-C4-C5-O6 68°; C4-C5-O6-H21 -168°; C3-C4-C7-C8 -179°; C4-C7-C8-C9 -173° | 0.032
5: C2-C3-C4-C5 62°; C3-C4-C5-O6 64°; C4-C5-O6-H21 -172°; C3-C4-C7-C8 67°; C4-C7-C8-C9 59° | 0.033

C#CCC(CO)CO

1: C2-C3-C4-C5 172°; C3-C4-C5-O6 -58°; C4-C5-O6-H15 -46°; C3-C4-C7-O8 60°; C4-C7-O8-H18 -80°; hydrogen bond O6-H···O8 2.03 Å | 0.000
2: C2-C3-C4-C5 -169°; C3-C4-C5-O6 -64°; C4-C5-O6-H15 -178°; C3-C4-C7-O8 54°; C4-C7-O8-H18 49°; hydrogen bond O8-H···O6 2.01 Å | 0.042
3: C2-C3-C4-C5 -174°; C3-C4-C5-O6 171°; C4-C5-O6-H15 48°; C3-C4-C7-O8 -178°; C4-C7-O8-H18 75°; hydrogen bond O6-H···O8 2.00 Å | 0.044
4: C2-C3-C4-C5 -62°; C3-C4-C5-O6 -162°; C4-C5-O6-H15 -49°; C3-C4-C7-O8 178°; C4-C7-O8-H18 172°; hydrogen bond O6-H···O8 1.99 Å | 0.051
5: C2-C3-C4-C5 66°; C3-C4-C5-O6 62°; C4-C5-O6-H15 -171°; C3-C4-C7-O8 77°; C4-C7-O8-H18 -57° | 0.060

C#CC[C@@H](CO)CSC

1: C2-C3-C4-C5 -62°; C3-C4-C5-O6 -158°; C4-C5-O6-H16 -66°; C3-C4-C7-S8 -179°; C4-C7-S8-C9 -65° | 0.000
2: C2-C3-C4-C5 178°; C3-C4-C5-O6 70°; C4-C5-O6-H16 83°; C3-C4-C7-S8 -169°; C4-C7-S8-C9 -61° | 0.014
3: C2-C3-C4-C5 171°; C3-C4-C5-O6 59°; C4-C5-O6-H16 171°; C3-C4-C7-S8 168°; C4-C7-S8-C9 -76° | 0.022
4: C2-C3-C4-C5 50°; C3-C4-C5-O6 54°; C4-C5-O6-H16 -84°; C3-C4-C7-S8 168°; C4-C7-S8-C9 -73° | 0.033
5: C2-C3-C4-C5 65°; C3-C4-C5-O6 -174°; C4-C5-O6-H16 174°; C3-C4-C7-S8 67°; C4-C7-S8-C9 72° | 0.037

C#CC[C@@H](CO)Cc1cccs1

1: C2-C3-C4-C5 62°; C3-C4-C5-O6 64°; C4-C5-O6-H19 -172°; C3-C4-C7-C8 177°; C4-C7-C8-C9 103° | 0.000
2: C2-C3-C4-C5 -64°; C3-C4-C5-O6 -172°; C4-C5-O6-H19 -176°; C3-C4-C7-C8 60°; C4-C7-C8-C9 -101° | 0.006
3: C2-C3-C4-C5 173°; C3-C4-C5-O6 63°; C4-C5-O6-H19 176°; C3-C4-C7-C8 178°; C4-C7-C8-C9 105° | 0.006
4: C2-C3-C4-C5 178°; C3-C4-C5-O6 -179°; C4-C5-O6-H19 -97°; C3-C4-C7-C8 -64°; C4-C7-C8-C9 82° | 0.008
5: C2-C3-C4-C5 -64°; C3-C4-C5-O6 -174°; C4-C5-O6-H19 68°; C3-C4-C7-C8 61°; C4-C7-C8-C9 -101° | 0.015

C#CC[C@@H](O)CO

1: C2-C3-C4-O5 59°; C3-C4-O5-H12 -60°; C3-C4-C6-O7 180°; C4-C6-O7-H15 51° | 0.000
2: C2-C3-C4-O5 -55°; C3-C4-O5-H12 48°; C3-C4-C6-O7 -180°; C4-C6-O7-H15 45°; hydrogen bond O7-H···O5 2.27 Å | 0.021
3: C2-C3-C4-O5 176°; C3-C4-O5-H12 168°; C3-C4-C6-O7 -176°; C4-C6-O7-H15 172°; hydrogen bond O5-H···O7 2.23 Å | 0.033
4: C2-C3-C4-O5 172°; C3-C4-O5-H12 80°; C3-C4-C6-O7 -66°; C4-C6-O7-H15 -175°; hydrogen bond O5-H···O7 2.21 Å | 0.039
5: C2-C3-C4-O5 59°; C3-C4-O5-H12 -53°; C3-C4-C6-O7 61°; C4-C6-O7-H15 176° | 0.068